Computed tautomeric equilibria (isolated molecules, 298.15 K, from a machine-learned potential, ±0.018 eV)

tautomer A,tautomer B,ΔH (A to B) (eV),ΔG (A to B) (eV)
C=C(O)NCOCOC,COCOCNC(C)=O,-1.007,-1.084
COCOCN=C(C)O,COCOCNC(C)=O,-0.526,-0.552
C=C(O)OCOCOC,COCOCOC(C)=O,-1.112,-1.134
COC=[N+]([O-])O,COC[N+](=O)[O-],-0.542,-0.530